Calculated positions (Å) and forces (kcal/mol/Å, ±0.2), distorted molecules. Atoms in the order of the SMILES, hydrogens last

CCCNC(=O)C[SiH3]

Energy above the relaxed shape: 7.6 kcal/mol

21
positions, forces
C 1.893 -2.755 -0.518 -29.9 13.6 12.8
C 1.330 -1.342 -0.463 -28.9 3.8 -17.9
C -0.203 -1.328 -0.916 49.2 9.5 30.9
N -0.741 0.006 -0.800 -12.8 18.9 5.3
C -1.195 0.534 0.382 4.6 -78.8 23.5
O -1.218 -0.194 1.406 1.8 36.1 -33.9
C -1.677 1.918 0.383 -33.2 24.9 -19.6
Si -0.568 2.978 1.397 32.9 23.7 9.7
H 1.363 -3.388 0.182 -6.4 -3.7 3.5
H 2.893 -2.773 -0.205 34.8 -0.9 3.2
H 1.777 -3.189 -1.486 2.6 -5.9 -16.7
H 1.395 -0.908 0.536 -1.7 -3.5 -0.7
H 1.866 -0.659 -1.141 -1.1 -6.1 3.6
H -0.740 -1.982 -0.241 -6.2 -3.0 -1.1
H -0.246 -1.673 -1.933 -7.1 -1.5 -9.0
H -0.746 0.610 -1.598 1.6 -0.2 -3.8
H -1.749 2.360 -0.639 2.7 -8.8 14.5
H -2.706 1.966 0.813 17.5 -4.6 -5.3
H -0.618 2.640 2.840 -1.5 0.6 -5.6
H -0.894 4.449 1.222 0.2 -15.9 0.9
H 0.869 2.787 0.903 -19.0 1.6 6.0

C#CC[C@H](O)[C@@H](O)c1ccco1

Energy above the relaxed shape: 41.2 kcal/mol

22
positions, forces
C -1.181 -2.126 3.122 27.1 77.9 -22.7
C -0.766 -1.049 2.765 0.7 32.5 7.0
C -0.331 0.370 2.504 42.0 -50.3 -11.8
C 0.359 0.477 1.122 -7.3 -30.8 19.4
O 0.939 1.793 1.060 -16.5 -30.2 -15.2
C -0.713 0.170 -0.034 22.0 17.4 70.2
O -1.653 1.246 0.040 11.6 -1.6 -20.2
C 0.016 -0.112 -1.257 -2.5 27.5 -60.5
C -0.144 -1.035 -2.241 73.2 79.2 -8.5
C 0.731 -0.636 -3.295 47.4 22.9 -45.4
C 1.404 0.581 -2.949 -214.4 -217.8 101.6
O 0.868 0.868 -1.728 20.4 28.3 32.1
H -1.407 -3.082 3.235 -22.4 -78.9 14.6
H -1.134 1.029 2.511 -35.3 24.7 4.9
H 0.413 0.663 3.255 -6.4 -1.2 -1.9
H 1.155 -0.322 1.088 -13.5 19.4 -3.1
H 1.353 1.736 0.196 9.5 15.8 -5.0
H -1.233 -0.756 0.260 1.8 10.1 -2.8
H -1.129 2.068 0.095 -6.2 -12.2 -0.9
H -0.751 -1.812 -2.228 -57.7 -77.3 1.3
H 0.917 -1.174 -4.274 -9.1 15.5 34.0
H 2.008 1.136 -3.366 135.7 128.9 -87.1

O=C[C@H](O)[C@H](O)c1ccc(Cl)cc1

Energy above the relaxed shape: 134.1 kcal/mol

22
positions, forces
O -2.730 0.280 -2.334 99.1 14.3 100.7
C -1.823 0.222 -1.356 -142.6 0.8 -134.8
C -1.322 1.358 -0.641 -117.7 24.2 81.1
O -1.671 2.585 -1.130 -47.0 17.6 -84.7
C 0.045 1.317 -0.464 182.9 -12.4 77.2
O 0.791 1.327 -1.754 -55.8 39.3 28.1
C 0.564 -0.043 0.393 -43.2 102.3 -107.3
C 0.396 -0.260 1.651 -101.5 127.0 149.3
C 0.754 -1.297 2.543 -11.3 66.3 -180.1
C 1.159 -2.217 1.754 153.6 -123.5 -102.3
Cl 2.029 -3.646 2.458 -19.5 6.8 -4.6
C 1.698 -1.993 0.259 -53.3 -88.6 109.3
C 1.141 -0.994 -0.367 64.0 10.5 -79.2
H -1.583 -0.743 -1.082 21.9 -44.4 19.3
H -1.894 1.334 0.541 37.1 -13.0 -67.3
H -2.239 2.430 -1.989 30.6 6.5 55.1
H 0.421 2.285 0.130 -20.7 -49.5 -23.8
H 0.377 2.186 -2.079 25.6 -33.8 -2.8
H -0.283 0.647 2.180 45.2 -50.9 -25.2
H 0.530 -1.252 3.445 -37.6 -0.4 182.3
H 2.131 -2.814 -0.279 10.7 -6.4 9.4
H 1.546 -0.843 -1.371 -20.7 7.4 0.4

CC(=O)O[C@H](O)/C=C\C(=O)B(O)O

Energy above the relaxed shape: 146.0 kcal/mol

22
positions, forces
C 1.859 -0.452 2.900 -80.0 -36.1 123.6
C 0.807 0.509 2.366 115.4 -40.5 104.3
O 0.776 1.650 2.679 -15.8 69.8 -6.4
O 0.039 -0.217 1.752 -131.0 -16.5 -114.5
C -1.034 0.738 0.983 17.8 -42.2 70.3
O -1.817 1.273 1.948 -355.9 -392.6 -382.0
C -1.715 -0.243 0.177 -59.6 -21.5 -131.3
C -1.387 -0.521 -1.283 25.8 90.0 236.2
C -0.105 -0.160 -1.739 7.4 -25.5 -84.3
O 0.795 0.305 -1.080 21.3 17.6 19.3
B 0.145 -0.507 -3.353 121.4 78.0 53.5
O 1.399 -0.038 -3.856 -111.4 -85.9 -85.5
O -0.700 -1.075 -4.103 -60.7 -48.4 -92.3
H 2.448 -0.038 3.715 0.6 0.2 -4.7
H 1.297 -1.574 3.353 34.3 83.0 -29.1
H 2.389 -0.789 2.150 70.3 -36.7 -86.2
H -0.428 1.471 0.578 28.7 23.4 -31.9
H -1.434 1.715 2.390 337.6 389.4 380.7
H -2.784 -0.514 0.551 50.5 5.0 -13.9
H -1.969 -1.154 -1.719 -78.2 -80.8 -69.8
H 1.798 0.396 -3.209 69.9 68.8 103.2
H -0.444 -1.131 -5.068 -8.2 1.6 40.8

NCC(=O)C[C@H](O)C1CCC1

Energy above the relaxed shape: 268.2 kcal/mol

26
positions, forces
N -3.650 -3.307 -0.253 70.9 143.4 -29.0
C -2.222 -2.662 0.163 -43.7 62.8 -28.9
C -1.655 -1.223 -0.574 -85.8 -74.7 -34.8
O -2.387 -0.612 -1.404 60.1 -32.0 54.9
C -0.272 -0.902 -0.145 13.0 -1.8 -74.9
C -0.027 0.444 -0.747 -17.6 99.2 499.6
O 0.165 0.541 -1.870 -9.0 9.5 -424.6
C 1.390 1.086 0.103 -12.8 -137.5 -168.7
C 1.743 1.074 1.482 -180.5 333.1 -50.6
C 2.493 2.415 1.079 118.2 -64.6 93.1
C 2.015 2.333 -0.296 -365.0 11.3 315.9
H -4.048 -2.216 -0.196 0.8 -82.1 -3.9
H -3.388 -3.205 -1.287 -25.8 -20.0 26.3
H -2.183 -2.407 1.179 -20.2 14.2 39.8
H -1.381 -3.238 0.153 45.8 -56.8 -24.2
H 0.630 -1.474 -0.499 -31.5 -9.5 -17.1
H -0.156 -1.150 0.841 -3.3 13.3 69.6
H -0.790 1.260 -0.200 20.8 -38.5 -31.7
H -0.729 0.349 -2.381 55.9 11.9 22.9
H 2.074 0.389 -0.464 -2.2 -11.5 17.6
H 0.803 1.481 2.079 29.9 -20.9 -18.0
H 1.919 0.292 1.837 98.2 -262.3 133.1
H 2.509 3.237 1.799 -8.9 1.3 -12.4
H 3.546 1.881 1.233 -24.5 44.2 -25.2
H 2.508 2.543 -0.941 234.4 91.3 -327.8
H 0.768 3.066 -0.356 82.9 -23.0 -0.9

O=C[C@H]1COC(=O)[C@H]1C(=O)O

Energy above the relaxed shape: 273.4 kcal/mol

17
positions, forces
O 2.510 -0.987 -1.007 -196.8 -41.2 -41.9
C 0.908 -1.301 -1.164 123.2 40.3 48.5
C 0.135 -1.092 0.281 213.1 255.6 -166.2
C 1.042 -0.600 1.287 69.6 -467.3 66.4
O 1.144 0.525 1.600 -22.4 383.7 -8.3
C 0.171 1.203 0.739 0.4 62.0 23.1
O -0.039 2.396 0.661 34.5 -41.7 18.0
C -0.692 0.155 0.118 -17.9 46.5 67.2
C -1.328 0.542 -1.255 154.1 469.1 374.5
O -1.698 -0.245 -1.790 -216.2 -418.8 -359.0
O -1.786 2.058 -1.285 -46.5 -137.1 -88.9
H 0.202 -1.513 -2.098 56.1 7.0 35.0
H -0.455 -1.728 0.302 -203.4 -264.4 41.2
H 0.687 -1.181 2.180 -11.8 -1.1 6.8
H 2.067 -1.272 1.304 -40.4 48.1 -22.0
H -1.517 0.089 1.064 31.9 5.4 -67.1
H -1.198 2.436 -0.734 72.4 54.3 72.7

COC(=O)[C@H]1N[C@H]1[S@](C)=O

Energy above the relaxed shape: 11.9 kcal/mol

19
positions, forces
C -2.782 0.668 -0.401 -2.2 6.9 -15.8
O -1.916 -0.341 0.094 1.1 -19.4 -1.3
C -0.840 0.073 0.714 4.7 103.8 30.4
O -0.686 1.290 1.069 -3.3 -91.4 -24.7
C 0.104 -1.009 1.103 4.2 -0.5 18.0
N 0.230 -2.237 0.337 -24.8 6.2 -55.4
C 1.341 -1.285 0.305 -1.1 -3.6 30.9
S 1.661 -0.382 -1.184 15.5 30.3 3.2
C 2.261 1.167 -0.398 59.5 -75.2 24.0
O 0.350 0.004 -1.724 -23.6 -7.7 -12.8
H -2.234 1.255 -1.144 -2.6 0.4 6.1
H -3.581 0.127 -0.904 -0.5 2.2 4.5
H -3.152 1.306 0.397 0.9 -1.5 -0.4
H 0.110 -1.156 2.200 5.8 4.4 -17.6
H -0.324 -2.071 -0.579 21.7 -10.4 40.3
H 2.242 -1.605 0.833 -4.4 2.2 -5.1
H 1.533 1.570 0.229 -31.1 12.8 21.2
H 3.176 0.811 0.212 -29.0 19.7 -19.8
H 2.566 1.802 -1.171 9.5 20.9 -25.8

C#CC[C@H](N=O)c1ccc(C#N)cc1

Energy above the relaxed shape: 96.0 kcal/mol

22
positions, forces
C 1.227 -1.356 2.956 -77.9 161.5 -45.9
C 0.653 -0.261 2.669 70.0 -95.6 47.1
C 0.222 1.104 2.392 -44.1 -105.6 -134.1
C 0.617 1.317 0.815 -72.8 151.1 153.4
N -0.150 2.797 0.509 116.6 77.1 6.3
O 0.743 3.793 0.486 -97.3 -115.0 3.4
C 0.068 0.468 -0.031 34.0 -152.2 -182.2
C -1.204 0.192 -0.366 -100.1 10.6 6.1
C -1.734 -0.748 -1.353 151.1 51.0 16.3
C -0.737 -1.325 -2.188 -81.5 5.4 59.7
C -1.332 -2.317 -3.037 68.8 78.3 57.8
N -1.447 -3.078 -3.852 -30.4 -85.1 -82.6
C 0.611 -1.076 -1.886 21.3 -103.4 -78.3
C 1.030 -0.247 -0.966 42.9 78.0 100.8
H 1.511 -2.259 3.287 20.4 -60.7 17.9
H 0.495 1.815 3.011 37.0 77.8 66.6
H -0.849 1.023 2.266 -12.3 10.1 14.7
H 1.576 1.546 0.787 101.2 15.2 -15.2
H -1.954 0.845 0.125 4.0 -17.4 -1.8
H -2.703 -0.796 -1.620 -73.3 -5.5 -7.4
H 1.350 -1.824 -2.347 -21.6 37.8 6.1
H 2.177 -0.057 -0.786 -56.0 -13.6 -8.6